## Conformers (calculated, isolated molecules, atoms numbered as in the SMILES, hydrogens last, ±0.1 kcal/mol)

### O=C(O[C@@H]1SCC[C@H]2CCNC[C@@H]21)n1cnnn1

conformer: shape | energy above the lowest (kcal/mol)
1: O1-C2-O3-C4 -7°; C2-O3-C4-S5 -82°; O1-C2-N14-C15 0°; O3 on C4 axial; C9 on C8 equatorial; C12 on C13 equatorial; C7 on C8 equatorial; C4 on C13 equatorial | 0.00
2: O1-C2-O3-C4 -3°; C2-O3-C4-S5 -127°; O1-C2-N14-C15 173°; O3 on C4 axial; C9 on C8 equatorial; C12 on C13 equatorial; C7 on C8 equatorial; C4 on C13 equatorial | 2.49
3: O1-C2-O3-C4 -6°; C2-O3-C4-S5 -84°; O1-C2-N14-C15 177°; O3 on C4 axial; C9 on C8 equatorial; C12 on C13 equatorial; C7 on C8 equatorial; C4 on C13 equatorial | 2.94

### NC[C@@H]1C=CCC[C@@H]1CCO

1: H12-N1-C2-C3 -58°; N1-C2-C3-C4 65°; C7-C8-C9-C10 173°; C8-C9-C10-O11 -57°; C9-C10-O11-H28 -60° | 0.00
2: H12-N1-C2-C3 -173°; N1-C2-C3-C4 -57°; C7-C8-C9-C10 178°; C8-C9-C10-O11 -59°; C9-C10-O11-H28 177° | 0.10
3: H12-N1-C2-C3 -60°; N1-C2-C3-C4 64°; C7-C8-C9-C10 171°; C8-C9-C10-O11 -180°; C9-C10-O11-H28 55° | 0.19
4: H12-N1-C2-C3 -177°; N1-C2-C3-C4 64°; C7-C8-C9-C10 67°; C8-C9-C10-O11 173°; C9-C10-O11-H28 175° | 0.58
5: H12-N1-C2-C3 -174°; N1-C2-C3-C4 66°; C7-C8-C9-C10 67°; C8-C9-C10-O11 -74°; C9-C10-O11-H28 -54° | 1.25

### NC[C@@H]1C=CCC[C@H]1CCO

1: H12-N1-C2-C3 -62°; N1-C2-C3-C4 64°; C7-C8-C9-C10 -76°; C8-C9-C10-O11 -178°; C9-C10-O11-H28 -62° | 0.00
2: H12-N1-C2-C3 -71°; N1-C2-C3-C4 -67°; C7-C8-C9-C10 -77°; C8-C9-C10-O11 -63°; C9-C10-O11-H28 -64° | 0.29
3: H12-N1-C2-C3 -59°; N1-C2-C3-C4 68°; C7-C8-C9-C10 63°; C8-C9-C10-O11 76°; C9-C10-O11-H28 178° | 0.40
4: H12-N1-C2-C3 173°; N1-C2-C3-C4 -68°; C7-C8-C9-C10 -75°; C8-C9-C10-O11 -178°; C9-C10-O11-H28 -177° | 0.55
5: H12-N1-C2-C3 172°; N1-C2-C3-C4 -68°; C7-C8-C9-C10 -78°; C8-C9-C10-O11 180°; C9-C10-O11-H28 -62° | 0.59